## Reaction enthalpies from bond strengths (computed, gas phase, 298.15 K, bond dissociation enthalpies in kcal/mol, machine-learned potential, ±0.5 kcal/mol)

N#CC(O)Cc1ccco1 + hydrogen fluoride, F → N#CC(O)CF + furan, c1ccoc1
Broken: C-C in N#CC(O)Cc1ccco1 114.4, F-H in hydrogen fluoride, F 136.3
Formed: C-F in N#CC(O)CF 112.6, C-H in furan, c1ccoc1 119.9
ΔH = 250.7 - 232.5 = 18.2 kcal/mol